Bond dissociation enthalpies, computed (gas phase, 298.15 K, some bonds left out, machine-learned potential, ±2 kJ/mol):

**CC(=O)NC(CO)OP(=O)(O)O**

| bond | radicals formed | bond dissociation enthalpy (kJ/mol) |
| --- | --- | --- |
| C-C | CC(=O)N[CH]OP(=O)(O)O + [CH2]O | 378 |
| C-C | methyl radical ([CH3]) + O=[C]NC(CO)OP(=O)(O)O | 384 |
| C-H | CC(=O)NC([CH]O)OP(=O)(O)O + hydrogen atom ([H]) | 399 |
| C-O | CC(=O)N[CH]CO + [O]P(=O)(O)O | 406 |
| C-H | CC(=O)N[C](CO)OP(=O)(O)O + hydrogen atom ([H]) | 408 |
| C-O | [CH2]C(NC(C)=O)OP(=O)(O)O + hydroxyl radical ([OH]) | 411 |
| C-H | [CH2]C(=O)NC(CO)OP(=O)(O)O + hydrogen atom ([H]) | 412 |
| C-N | acetyl radical (C[C]=O) + [NH]C(CO)OP(=O)(O)O | 417 |
| C-N | CC([NH])=O + O=P(O)(O)O[CH]CO | 430 |
| O-H | CC(=O)NC(C[O])OP(=O)(O)O + hydrogen atom ([H]) | 455 |
| N-H | CC(=O)[N]C(CO)OP(=O)(O)O + hydrogen atom ([H]) | 463 |
| O-H | CC(=O)NC(CO)OP([O])(=O)O + hydrogen atom ([H]) | 496 |
| O-P | CC(=O)NC(CO)O[P](=O)O + hydroxyl radical ([OH]) | 533 |

**CP(C)c1cc(F)c(S(=O)(=O)Nc2ccns2)cc1Br**

| bond | radicals formed | bond dissociation enthalpy (kJ/mol) |
| --- | --- | --- |
| N-S | CP(C)c1cc(F)c([S](=O)=O)cc1Br + [NH]c1ccns1 | 251 |
| C-P | methyl radical ([CH3]) + C[P]c1cc(F)c(S(=O)(=O)Nc2ccns2)cc1Br | 298 |
| C-Br | CP(C)c1[c]cc(S(=O)(=O)Nc2ccns2)c(F)c1 + bromine atom ([Br]) | 337 |
| C-S | CP(C)c1cc(F)[c]cc1Br + O=[S](=O)Nc1ccns1 | 361 |
| C-P | C[P]C + O=S(=O)(Nc1ccns1)c1cc(Br)[c]cc1F | 368 |
| N-H | CP(C)c1cc(F)c(S(=O)(=O)[N]c2ccns2)cc1Br + hydrogen atom ([H]) | 369 |
| C-H | [CH2]P(C)c1cc(F)c(S(=O)(=O)Nc2ccns2)cc1Br + hydrogen atom ([H]) | 408 |
| C-N | CP(C)c1cc(F)c(S([NH])(=O)=O)cc1Br + [c]1ccns1 | 448 |
| C-H | CP(C)c1cc(F)c(S(=O)(=O)Nc2c[c]ns2)cc1Br + hydrogen atom ([H]) | 462 |
| C-H | CP(C)c1[c]c(F)c(S(=O)(=O)Nc2ccns2)cc1Br + hydrogen atom ([H]) | 475 |
| C-H | CP(C)c1cc(F)c(S(=O)(=O)Nc2ccns2)[c]c1Br + hydrogen atom ([H]) | 486 |
| C-H | CP(C)c1cc(F)c(S(=O)(=O)Nc2[c]cns2)cc1Br + hydrogen atom ([H]) | 490 |
| C-F | CP(C)c1c[c]c(S(=O)(=O)Nc2ccns2)cc1Br + fluorine atom ([F]) | 525 |

**CC(=O)CC(C)CCN**

| bond | radicals formed | bond dissociation enthalpy (kJ/mol) |
| --- | --- | --- |
| C-C | [CH2]C(C)CC(C)=O + [CH2]N | 346 |
| C-C | [CH2]C(C)=O + C[CH]CCN | 348 |
| C-C | methyl radical ([CH3]) + CC(C[C]=O)CCN | 356 |
| C-C | acetyl radical (C[C]=O) + [CH2]C(C)CCN | 356 |
| C-N | [CH2]CC(C)CC(C)=O + amino radical ([NH2]) | 359 |
| C-C | CC(=O)C[CH]CCN + methyl radical ([CH3]) | 369 |
| C-C | C[CH]CC(C)=O + [CH2]CN | 372 |
| C-H | CC(=O)CC(C)C[CH]N + hydrogen atom ([H]) | 378 |
| C-H | CC(=O)[CH]C(C)CCN + hydrogen atom ([H]) | 389 |
| C-H | C[C](CCN)CC(C)=O + hydrogen atom ([H]) | 403 |
| C-H | [CH2]C(=O)CC(C)CCN + hydrogen atom ([H]) | 403 |
| C-H | CC(=O)CC(C)[CH]CN + hydrogen atom ([H]) | 420 |
| N-H | CC(=O)CC(C)CC[NH] + hydrogen atom ([H]) | 423 |
| C-H | [CH2]C(CCN)CC(C)=O + hydrogen atom ([H]) | 426 |

**COc1cccc(C(=O)OCC#N)c1**

| bond | radicals formed | bond dissociation enthalpy (kJ/mol) |
| --- | --- | --- |
| C-O | methyl radical ([CH3]) + N#CCOC(=O)c1cccc([O])c1 | 283 |
| C-O | COc1cccc(C([O])=O)c1 + [CH2]C#N | 321 |
| C-H | COc1cccc(C(=O)O[CH]C#N)c1 + hydrogen atom ([H]) | 377 |
| C-H | [CH2]Oc1cccc(C(=O)OCC#N)c1 + hydrogen atom ([H]) | 411 |
| C-O | COc1cccc([C]=O)c1 + N#CC[O] | 421 |
| C-O | methoxy radical (C[O]) + N#CCOC(=O)c1c[c]ccc1 | 430 |
| C-C | COc1c[c]ccc1 + N#CCO[C]=O | 461 |
| C-H | COc1c[c]cc(C(=O)OCC#N)c1 + hydrogen atom ([H]) | 474 |
| C-H | COc1[c]ccc(C(=O)OCC#N)c1 + hydrogen atom ([H]) | 475 |
| C-H | COc1[c]c(C(=O)OCC#N)ccc1 + hydrogen atom ([H]) | 477 |
| C-C | [CH2]OC(=O)c1cccc(OC)c1 + [C]#N | 478 |
| C-H | COc1cc[c]c(C(=O)OCC#N)c1 + hydrogen atom ([H]) | 481 |

**CC(=O)c1cccc(Cc2ccccc2)n1**

| bond | radicals formed | bond dissociation enthalpy (kJ/mol) |
| --- | --- | --- |
| C-H | CC(=O)c1cccc([CH]c2ccccc2)n1 + hydrogen atom ([H]) | 342 |
| C-C | CC(=O)c1ccc[c]n1 + benzyl radical ([CH2]c1ccccc1) | 367 |
| C-C | methyl radical ([CH3]) + O=[C]c1cccc(Cc2ccccc2)n1 | 370 |
| C-C | [CH2]c1cccc(C(C)=O)n1 + phenyl radical ([c]1ccccc1) | 385 |
| C-C | acetyl radical (C[C]=O) + [c]1cccc(Cc2ccccc2)n1 | 393 |
| C-H | [CH2]C(=O)c1cccc(Cc2ccccc2)n1 + hydrogen atom ([H]) | 400 |
| C-H | CC(=O)c1c[c]cc(Cc2ccccc2)n1 + hydrogen atom ([H]) | 468 |
| C-H | CC(=O)c1cccc(Cc2[c]cccc2)n1 + hydrogen atom ([H]) | 471 |
| C-H | CC(=O)c1cccc(Cc2c[c]ccc2)n1 + hydrogen atom ([H]) | 471 |
| C-H | CC(=O)c1cccc(Cc2cc[c]cc2)n1 + hydrogen atom ([H]) | 472 |
| C-H | CC(=O)c1cc[c]c(Cc2ccccc2)n1 + hydrogen atom ([H]) | 473 |
| C-H | CC(=O)c1[c]ccc(Cc2ccccc2)n1 + hydrogen atom ([H]) | 482 |

**C=CC(OC#N)[Si](C)(C)C**

| bond | radicals formed | bond dissociation enthalpy (kJ/mol) |
| --- | --- | --- |
| C-O | C=C[CH][Si](C)(C)C + N#C[O] | 208 |
| C-Si | C=C[CH]OC#N + C[Si](C)C | 315 |
| C-H | C=C[C](OC#N)[Si](C)(C)C + hydrogen atom ([H]) | 341 |
| C-Si | C=CC(OC#N)[Si](C)C + methyl radical ([CH3]) | 391 |
| C-C | vinyl radical ([CH]=C) + C[Si](C)(C)[CH]OC#N | 405 |
| C-O | C=CC([O])[Si](C)(C)C + [C]#N | 411 |
| C-H | [CH2][Si](C)(C)C(C=C)OC#N + hydrogen atom ([H]) | 424 |
| C-H | C=[C]C(OC#N)[Si](C)(C)C + hydrogen atom ([H]) | 453 |
| C-H | [CH]=CC(OC#N)[Si](C)(C)C + hydrogen atom ([H]) | 468 |

**C=CCOC(=O)C(N)OC(C)=O**

| bond | radicals formed | bond dissociation enthalpy (kJ/mol) |
| --- | --- | --- |
| C-O | C=CCOC(=O)[CH]N + CC([O])=O | 302 |
| C-O | allyl radical ([CH2]C=C) + CC(=O)OC(N)C([O])=O | 314 |
| C-N | C=CCOC(=O)[CH]OC(C)=O + amino radical ([NH2]) | 352 |
| C-H | C=C[CH]OC(=O)C(N)OC(C)=O + hydrogen atom ([H]) | 356 |
| C-H | C=CCOC(=O)[C](N)OC(C)=O + hydrogen atom ([H]) | 364 |
| C-C | C=CCO[C]=O + CC(=O)O[CH]N | 367 |
| C-C | C=CCOC(=O)C(N)O[C]=O + methyl radical ([CH3]) | 397 |
| C-H | [CH2]C(=O)OC(N)C(=O)OCC=C + hydrogen atom ([H]) | 414 |
| C-C | vinyl radical ([CH]=C) + [CH2]OC(=O)C(N)OC(C)=O | 419 |
| C-O | C=CCOC(=O)C(N)[O] + acetyl radical (C[C]=O) | 422 |
| C-O | C=CC[O] + CC(=O)OC(N)[C]=O | 423 |
| N-H | C=CCOC(=O)C([NH])OC(C)=O + hydrogen atom ([H]) | 436 |
| C-H | C=[C]COC(=O)C(N)OC(C)=O + hydrogen atom ([H]) | 461 |
| C-H | [CH]=CCOC(=O)C(N)OC(C)=O + hydrogen atom ([H]) | 468 |

**Cc1nc(CCO)nnc1C(C)(C)C**

| bond | radicals formed | bond dissociation enthalpy (kJ/mol) |
| --- | --- | --- |
| C-C | C[C](C)c1nnc(CCO)nc1C + methyl radical ([CH3]) | 317 |
| C-C | [CH2]c1nnc(C(C)(C)C)c(C)n1 + [CH2]O | 332 |
| C-H | Cc1nc([CH]CO)nnc1C(C)(C)C + hydrogen atom ([H]) | 379 |
| C-H | [CH2]c1nc(CCO)nnc1C(C)(C)C + hydrogen atom ([H]) | 382 |
| C-C | Cc1[c]nnc(CCO)n1 + tert-butyl radical (C[C](C)C) | 388 |
| C-H | Cc1nc(C[CH]O)nnc1C(C)(C)C + hydrogen atom ([H]) | 391 |
| C-C | methyl radical ([CH3]) + CC(C)(C)c1[c]nc(CCO)nn1 | 392 |
| C-O | [CH2]Cc1nnc(C(C)(C)C)c(C)n1 + hydroxyl radical ([OH]) | 405 |
| C-H | [CH2]C(C)(C)c1nnc(CCO)nc1C + hydrogen atom ([H]) | 417 |
| C-C | Cc1n[c]nnc1C(C)(C)C + [CH2]CO | 442 |
| O-H | Cc1nc(CC[O])nnc1C(C)(C)C + hydrogen atom ([H]) | 448 |